Conformers, computed (isolated molecules, atoms numbered as in the SMILES, hydrogens last, machine-learned potential, ±0.004 eV):

C#CN1c2nsc(CO)c2[C@H]2CC[C@@H]21

conformer: shape, ΔE (eV)
- 1: S6-C7-C8-O9 -129°; C7-C8-O9-H18 58°, 0.000
- 2: S6-C7-C8-O9 134°; C7-C8-O9-H18 -58°, 0.006
- 3: S6-C7-C8-O9 158°; C7-C8-O9-H18 -60°, 0.008
- 4: S6-C7-C8-O9 -166°; C7-C8-O9-H18 -180°, 0.040
- 5: S6-C7-C8-O9 -178°; C7-C8-O9-H18 179°, 0.041

C#CN1c2ocnc2CC[C@H]1/C=N/OC(=O)O

- 1: C10-C11-C12-N13 -112°; C12-N13-O14-C15 178°; N13-O14-C15-O16 180°; O14-C15-O17-H26 0°; hydrogen bond O17-H···N13 1.87 Å, 0.000
- 2: C10-C11-C12-N13 -112°; C12-N13-O14-C15 179°; N13-O14-C15-O16 180°; O14-C15-O17-H26 0°; hydrogen bond O17-H···N13 1.87 Å, 0.002
- 3: C10-C11-C12-N13 -22°; C12-N13-O14-C15 -179°; N13-O14-C15-O16 180°; O14-C15-O17-H26 0°; hydrogen bond O17-H···N13 1.87 Å, 0.018
- 4: C10-C11-C12-N13 -110°; C12-N13-O14-C15 178°; N13-O14-C15-O16 -1°; O14-C15-O17-H26 180°, 0.041
- 5: C10-C11-C12-N13 -108°; C12-N13-O14-C15 176°; N13-O14-C15-O16 -1°; O14-C15-O17-H26 180°, 0.043